# Reaction enthalpies from bond strengths, computed (gas phase, 298.15 K, bond dissociation enthalpies in kcal/mol, ±0.5 kcal/mol)

C#CCNC(=O)C(N)N + O (water) -> C#CCO (hydroxymethylacetylene) + NC(=O)C(N)N
Broken: C-N in C#CCNC(=O)C(N)N 85.9, O-H in O (water) 118.6
Formed: C-O in C#CCO (hydroxymethylacetylene) 80.6, N-H in NC(=O)C(N)N 115.3
ΔH = 204.5 - 195.9 = 8.6 kcal/mol

CC(=O)OBCCO + Cl (hydrogen chloride) -> CC(=O)OBCC(O)Cl + [H][H] (hydrogen)
Broken: C-H in CC(=O)OBCCO 89.2, Cl-H in Cl (hydrogen chloride) 103.0
Formed: C-Cl in CC(=O)OBCC(O)Cl 77.9, H-H in [H][H] (hydrogen) 104.1
ΔH = 192.2 - 182.0 = 10.2 kcal/mol

CC(Br)[N+](=O)[O-] + Cl (hydrogen chloride) -> CC(Cl)[N+](=O)[O-] + Br (hydrogen bromide)
Broken: C-Br in CC(Br)[N+](=O)[O-] 61.4, Cl-H in Cl (hydrogen chloride) 103.0
Formed: C-Cl in CC(Cl)[N+](=O)[O-] 75.8, Br-H in Br (hydrogen bromide) 87.2
ΔH = 164.4 - 163.0 = 1.4 kcal/mol

CC#Cc1ccco1 (2-propynylfuran) + ClCl (chlorine) -> ClCC#Cc1ccco1 + Cl (hydrogen chloride)
Broken: C-H in CC#Cc1ccco1 (2-propynylfuran) 87.4, Cl-Cl in ClCl (chlorine) 57.8
Formed: C-Cl in ClCC#Cc1ccco1 65.5, H-Cl in Cl (hydrogen chloride) 103.0
ΔH = 145.2 - 168.5 = -23.3 kcal/mol

CCCC(O)CC(N)=O + BrBr (bromine) -> NC(=O)CC(O)CBr + CCBr (bromoethane)
Broken: C-C in CCCC(O)CC(N)=O 89.0, Br-Br in BrBr (bromine) 46.0
Formed: C-Br in NC(=O)CC(O)CBr 72.3, C-Br in CCBr (bromoethane) 70.9
ΔH = 135.0 - 143.2 = -8.2 kcal/mol